## Calculated acidities (gas phase, 298.15 K, machine-learned potential, ±0.5 kcal/mol)

### OCCC(Cl)Cc1ccc(Cl)cc1

ion formed,atom,deprotonation enthalpy (kcal/mol)
[O-]CCC(Cl)Cc1ccc(Cl)cc1,O,360.9

### CCC(=O)CN

ion formed,atom,deprotonation enthalpy (kcal/mol)
C[CH-]C(=O)CN,C,363.9
CCC(=O)[CH-]N,C,365.2
CCC(=O)C[NH-],N,385.0

### CS(=O)(=O)c1nc(O)cs1

ion formed,atom,deprotonation enthalpy (kcal/mol)
CS(=O)(=O)c1nc([O-])cs1,O,333.3
[CH2-]S(=O)(=O)c1nc(O)cs1,C,354.6

### N#CCC(=O)c1cccc(C=O)c1

ion formed,atom,deprotonation enthalpy (kcal/mol)
N#C[CH-]C(=O)c1cccc(C=O)c1,C,328.1

### CNC(=O)CN(C)C

ion formed,atom,deprotonation enthalpy (kcal/mol)
C[N-]C(=O)CN(C)C,N,361.6
CNC(=O)[CH-]N(C)C,C,377.2

### O=C(O)C1CSC(S)([N+](=O)[O-])C1

ion formed,atom,deprotonation enthalpy (kcal/mol)
O=C(O)C1CSC([S-])([N+](=O)[O-])C1,S,327.4
O=C([O-])C1CSC(S)([N+](=O)[O-])C1,O,330.2
O=C(O)[C-]1CSC(S)([N+](=O)[O-])C1,C,349.7